## Calculated deprotonation enthalpies of CC(C)(C)c1ccc(F)[nH]1 (gas phase, 298.15 K, from a machine-learned potential, ±2 kJ/mol)

ion formed: atom, deprotonation enthalpy (kJ/mol)
- CC(C)(C)c1ccc(F)[n-]1: N, 1446.1